**Deprotonation enthalpies, calculated (gas phase, 298.15 K, ±0.02 eV)**

**CC(C)(C)C(N)C(=O)NCC#N**

ion formed: atom | deprotonation enthalpy (eV)
- CC(C)(C)C(N)C(=O)[N-]CC#N: N | 14.754
- CC(C)(C)C(N)C(=O)N[CH-]C#N: C | 15.671
- CC(C)(C)[C-](N)C(=O)NCC#N: C | 15.833

**CC(C)(C)CC(=O)C=CO**

- CC(C)(C)CC(=O)C=C[O-]: O | 14.737
- CC(C)(C)[CH-]C(=O)C=CO: C | 15.326

**CCc1cc(NC(C)=O)ccn1**

- CCc1cc([N-]C(C)=O)ccn1: N | 14.846
- [CH2-]C(=O)Nc1ccnc(CC)c1: C | 15.656

**COC(=O)C1CN(C(C)(C)C)CCO1**

- COC(=O)[C-]1CN(C(C)(C)C)CCO1: C | 16.138

**C=CC1CC(S)CCC1=O**

- C=CC1CC([S-])CCC1=O: S | 14.809
- C=C[C-]1CC(S)CCC1=O: C | 14.998
- C=CC1CC(S)C[CH-]C1=O: C | 15.577